Calculated reaction enthalpies from bond strengths (gas phase, 298.15 K, bond dissociation enthalpies in kJ/mol, ±1.9 kJ/mol)

CC(C)(C)c1ncc(C(=O)O)cn1 + ammonia, N → CC(C)(C)N + O=C(O)c1cncnc1
Broken: C-C in CC(C)(C)c1ncc(C(=O)O)cn1 416.4, N-H in ammonia, N 448.6
Formed: C-N in CC(C)(C)N 359.0, C-H in O=C(O)c1cncnc1 457.4
ΔH = 865.0 - 816.4 = 48.6 kJ/mol

N#Cc1cc(C(=O)O)[nH]n1 + hydrogen, [H][H] → N#Cc1cc[nH]n1 + formic acid, O=CO
Broken: C-C in N#Cc1cc(C(=O)O)[nH]n1 475.1, H-H in hydrogen, [H][H] 435.4
Formed: C-H in N#Cc1cc[nH]n1 504.2, C-H in formic acid, O=CO 411.6
ΔH = 910.5 - 915.8 = -5.3 kJ/mol

NC(=O)CO + methane, C → methylamine, CN + O=CCO
Broken: N-C in NC(=O)CO 422.8, C-H in methane, C 438.0
Formed: N-C in methylamine, CN 352.4, C-H in O=CCO 382.7
ΔH = 860.8 - 735.1 = 125.7 kJ/mol

OC=CF + water, O → OC(O)=CF + hydrogen, [H][H]
Broken: C-H in OC=CF 474.4, O-H in water, O 496.4
Formed: C-O in OC(O)=CF 472.3, H-H in hydrogen, [H][H] 435.4
ΔH = 970.8 - 907.7 = 63.1 kJ/mol